Computed bond dissociation enthalpy by substituent (gas phase, 298.15 K, ±2 kJ/mol)

{"substituent": "cyano", "molecule": "CN(C)CNCC#N", "product": "CN(C)[CH]NCC#N + [H]", "bond_dissociation_enthalpy_kj_per_mol": 386.2}
{"substituent": "methoxy", "molecule": "COCNCN(C)C", "product": "COCN[CH]N(C)C + [H]", "bond_dissociation_enthalpy_kj_per_mol": 383.3}
{"substituent": "aminomethyl", "molecule": "CN(C)CNCCN", "product": "CN(C)[CH]NCCN + [H]", "bond_dissociation_enthalpy_kj_per_mol": 385.0}
{"substituent": "methylsulfonyl", "molecule": "CN(C)CNCS(C)(=O)=O", "product": "CN(C)[CH]NCS(C)(=O)=O + [H]", "bond_dissociation_enthalpy_kj_per_mol": 384.4}
{"substituent": "phenyl", "molecule": "CN(C)CNCc1ccccc1", "product": "CN(C)[CH]NCc1ccccc1 + [H]", "bond_dissociation_enthalpy_kj_per_mol": 385.7}
{"substituent": "vinyl", "molecule": "C=CCNCN(C)C", "product": "C=CCN[CH]N(C)C + [H]", "bond_dissociation_enthalpy_kj_per_mol": 385.8}
{"substituent": "dimethylamino", "molecule": "CN(C)CNCN(C)C", "product": "CN(C)[CH]NCN(C)C + [H]", "bond_dissociation_enthalpy_kj_per_mol": 383.9}
{"substituent": "H", "molecule": "CNCN(C)C", "product": "CN[CH]N(C)C + [H]", "bond_dissociation_enthalpy_kj_per_mol": 383.0}
{"substituent": "carbamoyl", "molecule": "CN(C)CNCC(N)=O", "product": "CN(C)[CH]NCC(N)=O + [H]", "bond_dissociation_enthalpy_kj_per_mol": 382.7}
{"substituent": "hydroxymethyl", "molecule": "CN(C)CNCCO", "product": "CN(C)[CH]NCCO + [H]", "bond_dissociation_enthalpy_kj_per_mol": 394.1}
{"substituent": "ethynyl", "molecule": "C#CCNCN(C)C", "product": "C#CCN[CH]N(C)C + [H]", "bond_dissociation_enthalpy_kj_per_mol": 387.3}
{"substituent": "acetoxy", "molecule": "CC(=O)OCNCN(C)C", "product": "CC(=O)OCN[CH]N(C)C + [H]", "bond_dissociation_enthalpy_kj_per_mol": 385.4}
{"substituent": "ethyl", "molecule": "CCCNCN(C)C", "product": "CCCN[CH]N(C)C + [H]", "bond_dissociation_enthalpy_kj_per_mol": 384.8}
{"substituent": "acetyl", "molecule": "CC(=O)CNCN(C)C", "product": "CC(=O)CN[CH]N(C)C + [H]", "bond_dissociation_enthalpy_kj_per_mol": 388.9}
{"substituent": "bromo", "molecule": "CN(C)CNCBr", "product": "CN(C)[CH]NCBr + [H]", "bond_dissociation_enthalpy_kj_per_mol": 384.5}
{"substituent": "amino", "molecule": "CN(C)CNCN", "product": "CN(C)[CH]NCN + [H]", "bond_dissociation_enthalpy_kj_per_mol": 386.7}
{"substituent": "trifluoromethyl", "molecule": "CN(C)CNCC(F)(F)F", "product": "CN(C)[CH]NCC(F)(F)F + [H]", "bond_dissociation_enthalpy_kj_per_mol": 385.9}
{"substituent": "formyl", "molecule": "CN(C)CNCC=O", "product": "CN(C)[CH]NCC=O + [H]", "bond_dissociation_enthalpy_kj_per_mol": 387.0}
{"substituent": "fluoro", "molecule": "CN(C)CNCF", "product": "CN(C)[CH]NCF + [H]", "bond_dissociation_enthalpy_kj_per_mol": 388.6}
{"substituent": "benzyl", "molecule": "CN(C)CNCCc1ccccc1", "product": "CN(C)[CH]NCCc1ccccc1 + [H]", "bond_dissociation_enthalpy_kj_per_mol": 386.6}

{"substituent": "cyclopropyl", "molecule": "O=C(O)c1ccnc(C2CC2)n1", "product": "O=C(O)c1[c]cnc(C2CC2)n1 + [H]", "bond_dissociation_enthalpy_kj_per_mol": 491.4}
{"substituent": "carbamoyl", "molecule": "NC(=O)c1nccc(C(=O)O)n1", "product": "NC(=O)c1nc[c]c(C(=O)O)n1 + [H]", "bond_dissociation_enthalpy_kj_per_mol": 491.9}
{"substituent": "2-hydroxyethyl", "molecule": "O=C(O)c1ccnc(CCO)n1", "product": "O=C(O)c1[c]cnc(CCO)n1 + [H]", "bond_dissociation_enthalpy_kj_per_mol": 491.8}
{"substituent": "methyl", "molecule": "Cc1nccc(C(=O)O)n1", "product": "Cc1nc[c]c(C(=O)O)n1 + [H]", "bond_dissociation_enthalpy_kj_per_mol": 490.7}
{"substituent": "4-methylphenyl", "molecule": "Cc1ccc(-c2nccc(C(=O)O)n2)cc1", "product": "Cc1ccc(-c2nc[c]c(C(=O)O)n2)cc1 + [H]", "bond_dissociation_enthalpy_kj_per_mol": 491.4}
{"substituent": "methoxy", "molecule": "COc1nccc(C(=O)O)n1", "product": "COc1nc[c]c(C(=O)O)n1 + [H]", "bond_dissociation_enthalpy_kj_per_mol": 495.3}
{"substituent": "acetoxy", "molecule": "CC(=O)Oc1nccc(C(=O)O)n1", "product": "CC(=O)Oc1nc[c]c(C(=O)O)n1 + [H]", "bond_dissociation_enthalpy_kj_per_mol": 494.2}
{"substituent": "benzyl", "molecule": "O=C(O)c1ccnc(Cc2ccccc2)n1", "product": "O=C(O)c1[c]cnc(Cc2ccccc2)n1 + [H]", "bond_dissociation_enthalpy_kj_per_mol": 490.7}
{"substituent": "ethynyl", "molecule": "C#Cc1nccc(C(=O)O)n1", "product": "C#Cc1nc[c]c(C(=O)O)n1 + [H]", "bond_dissociation_enthalpy_kj_per_mol": 491.4}
{"substituent": "acetyl", "molecule": "CC(=O)c1nccc(C(=O)O)n1", "product": "CC(=O)c1nc[c]c(C(=O)O)n1 + [H]", "bond_dissociation_enthalpy_kj_per_mol": 491.0}
{"substituent": "methoxycarbonyl", "molecule": "COC(=O)c1nccc(C(=O)O)n1", "product": "COC(=O)c1nc[c]c(C(=O)O)n1 + [H]", "bond_dissociation_enthalpy_kj_per_mol": 491.0}
{"substituent": "H", "molecule": "O=C(O)c1ccncn1", "product": "O=C(O)c1[c]cncn1 + [H]", "bond_dissociation_enthalpy_kj_per_mol": 489.1}
{"substituent": "isopropyl", "molecule": "CC(C)c1nccc(C(=O)O)n1", "product": "CC(C)c1nc[c]c(C(=O)O)n1 + [H]", "bond_dissociation_enthalpy_kj_per_mol": 490.3}